**Conformers of Fc1ccc([C@@H]2C=CCC[C@H]2C2CCC2)cc1 (computed, gas phase, atoms numbered as in the SMILES, hydrogens last, ±0.1 kcal/mol)**

| conformer | shape | energy above the lowest (kcal/mol) |
| --- | --- | --- |
| 1 | C4-C5-C6-C7 58°; C10-C11-C12-C13 -61° | 0.00 |
| 2 | C4-C5-C6-C7 34°; C10-C11-C12-C13 -165° | 0.33 |
| 3 | C4-C5-C6-C7 53°; C10-C11-C12-C13 54° | 0.93 |
| 4 | C4-C5-C6-C7 31°; C10-C11-C12-C13 -64° | 1.61 |
| 5 | C4-C5-C6-C7 -153°; C10-C11-C12-C13 87° | 2.42 |